Vibrations (computed, isolated molecules, harmonic)

C=C[C@H](N/C=C\CN)c1ccc([N+](=O)[O-])cc1, C12H15N3O2:

Frequencies (harmonic, cm-1): 20, 34, 41, 57, 61, 75, 109, 130, 151, 192, 208, 273, 288, 310, 339, 377, 391, 413, 418, 481, 523, 527, 554, 636, 645, 690, 700, 717, 743, 770, 825, 840, 854, 867, 871, 882, 916, 947, 957, 969, 987, 1004, 1014, 1029, 1034, 1068, 1116, 1127, 1134, 1162, 1179, 1190, 1193, 1231, 1274, 1306, 1314, 1320, 1324, 1339, 1366, 1386, 1397, 1442, 1448, 1460, 1511, 1516, 1532, 1584, 1647, 1648, 1656, 1692, 1709, 2970, 3010, 3043, 3145, 3160, 3170, 3184, 3202, 3206, 3233, 3234, 3240, 3473, 3496, 3585
Zero-point energy: 163.7 kcal/mol
Entropy at 298.15 K (vibrations below 60 cm^-1 counted as 60): 552.3 J/(mol K)
Rotational constants (GHz): 0.900, 0.208, 0.183

C=C[C@H](N/C=C\CN)c1ccccc1, C12H16N2:

Frequencies (harmonic, cm-1): 15, 36, 71, 94, 106, 132, 158, 215, 229, 280, 288, 333, 380, 411, 439, 451, 530, 572, 602, 627, 688, 703, 711, 756, 785, 826, 846, 859, 868, 905, 929, 943, 952, 975, 988, 1005, 1018, 1027, 1038, 1049, 1069, 1094, 1103, 1131, 1171, 1173, 1189, 1202, 1228, 1266, 1301, 1317, 1321, 1347, 1361, 1390, 1402, 1445, 1452, 1488, 1518, 1530, 1534, 1632, 1647, 1651, 1691, 1707, 3001, 3020, 3031, 3146, 3158, 3167, 3168, 3180, 3190, 3199, 3199, 3206, 3242, 3473, 3492, 3585
Zero-point energy: 162.5 kcal/mol
Entropy at 298.15 K (vibrations below 60 cm^-1 counted as 60): 487.5 J/(mol K)
Rotational constants (GHz): 0.881, 0.533, 0.404

C=C[C@H](N/C=C/CO)C(F)(F)F, C7H10F3NO:

Frequencies (harmonic, cm-1): 40, 55, 63, 85, 115, 129, 189, 218, 252, 295, 325, 349, 375, 405, 454, 478, 517, 552, 574, 644, 664, 746, 806, 891, 930, 956, 962, 970, 1012, 1042, 1077, 1140, 1150, 1186, 1206, 1237, 1244, 1283, 1305, 1320, 1330, 1343, 1377, 1394, 1430, 1465, 1517, 1533, 1696, 1719, 3011, 3081, 3093, 3148, 3163, 3168, 3188, 3243, 3608, 3833
Zero-point energy: 106.6 kcal/mol
Entropy at 298.15 K (vibrations below 60 cm^-1 counted as 60): 475.1 J/(mol K)
Rotational constants (GHz): 1.735, 0.440, 0.391

C=C[C@H](N/C=C\CO)C(F)(F)F, C7H10F3NO:

Frequencies (harmonic, cm-1): 38, 46, 61, 82, 96, 106, 206, 212, 278, 312, 334, 366, 381, 435, 486, 522, 561, 585, 628, 675, 713, 731, 766, 887, 936, 955, 961, 973, 1000, 1020, 1040, 1067, 1152, 1179, 1208, 1214, 1229, 1288, 1302, 1323, 1340, 1363, 1380, 1413, 1440, 1450, 1514, 1519, 1693, 1712, 3030, 3052, 3067, 3156, 3169, 3181, 3207, 3250, 3566, 3824
Zero-point energy: 106.8 kcal/mol
Entropy at 298.15 K (vibrations below 60 cm^-1 counted as 60): 473.1 J/(mol K)
Rotational constants (GHz): 1.443, 0.551, 0.490